**Bonds broken and formed, calculated (gas phase, 298.15 K, bond dissociation enthalpies in kcal/mol, machine-learned potential, ±0.5 kcal/mol)**

CN(C)C1CCNCC1 + CCl (chloromethane) -> C (methane) + CN(C)C1CCNC(Cl)C1
Broken: H-C in CN(C)C1CCNCC1 92.1, C-Cl in CCl (chloromethane) 83.6
Formed: H-C in C (methane) 104.7, C-Cl in CN(C)C1CCNC(Cl)C1 83.7
ΔH = 175.7 - 188.4 = -12.7 kcal/mol